Calculated bond dissociation enthalpies (gas phase, 298.15 K, some bonds left out, from a machine-learned potential, ±0.02 eV)

NC1CCCC(C2CC2)C1:

| bond | radicals formed | bond dissociation enthalpy (eV) |
| --- | --- | --- |
| C-H | NC1CCCC(C2[CH]C2)C1 + hydrogen atom ([H]) | 4.717 |
| C-H | NC1CCCC([C]2CC2)C1 + hydrogen atom ([H]) | 4.620 |
| N-H | [NH]C1CCCC(C2CC2)C1 + hydrogen atom ([H]) | 4.356 |
| C-H | NC1[CH]C(C2CC2)CCC1 + hydrogen atom ([H]) | 4.340 |
| C-H | NC1[CH]CCC(C2CC2)C1 + hydrogen atom ([H]) | 4.323 |
| C-H | NC1CC[CH]C(C2CC2)C1 + hydrogen atom ([H]) | 4.311 |
| C-H | NC1C[CH]CC(C2CC2)C1 + hydrogen atom ([H]) | 4.288 |
| C-C | NC1C[CH]CCC1 + [CH]1CC1 | 4.260 |
| C-H | NC1CCC[C](C2CC2)C1 + hydrogen atom ([H]) | 4.171 |
| C-H | N[C]1CCCC(C2CC2)C1 + hydrogen atom ([H]) | 3.950 |
| C-N | amino radical ([NH2]) + [CH]1CCCC(C2CC2)C1 | 3.758 |

Cc1nnc(C(F)(F)Nc2nccc3ccncc23)o1:

| bond | radicals formed | bond dissociation enthalpy (eV) |
| --- | --- | --- |
| C-C | methyl radical ([CH3]) + FC(F)(Nc1nccc2ccncc12)c1nn[c]o1 | 5.081 |
| C-H | Cc1nnc(C(F)(F)Nc2nc[c]c3ccncc23)o1 + hydrogen atom ([H]) | 4.997 |
| C-H | Cc1nnc(C(F)(F)Nc2nccc3[c]cncc23)o1 + hydrogen atom ([H]) | 4.943 |
| C-C | Cc1nn[c]o1 + F[C](F)Nc1nccc2ccncc12 | 4.768 |
| C-H | Cc1nnc(C(F)(F)Nc2n[c]cc3ccncc23)o1 + hydrogen atom ([H]) | 4.737 |
| C-H | Cc1nnc(C(F)(F)Nc2nccc3c[c]ncc23)o1 + hydrogen atom ([H]) | 4.722 |
| C-F | Cc1nnc([C](F)Nc2nccc3ccncc23)o1 + fluorine atom ([F]) | 4.651 |
| C-H | Cc1nnc(C(F)(F)Nc2nccc3ccn[c]c23)o1 + hydrogen atom ([H]) | 4.507 |
| C-N | Cc1nnc(C([NH])(F)F)o1 + [c]1nccc2ccncc12 | 4.466 |
| N-H | Cc1nnc(C(F)(F)[N]c2nccc3ccncc23)o1 + hydrogen atom ([H]) | 4.080 |
| C-H | [CH2]c1nnc(C(F)(F)Nc2nccc3ccncc23)o1 + hydrogen atom ([H]) | 4.029 |
| C-N | Cc1nnc([C](F)F)o1 + [NH]c1nccc2ccncc12 | 3.423 |

CC(=O)COC(=O)NCN(C)C:

| bond | radicals formed | bond dissociation enthalpy (eV) |
| --- | --- | --- |
| N-H | CC(=O)COC(=O)[N]CN(C)C + hydrogen atom ([H]) | 4.677 |
| C-N | CC(=O)CO[C]=O + CN(C)C[NH] | 4.537 |
| C-O | CC(=O)C[O] + CN(C)CN[C]=O | 4.282 |
| C-H | [CH2]C(=O)COC(=O)NCN(C)C + hydrogen atom ([H]) | 4.185 |
| C-H | CC(=O)COC(=O)N[CH]N(C)C + hydrogen atom ([H]) | 4.074 |
| C-H | [CH2]N(C)CNC(=O)OCC(C)=O + hydrogen atom ([H]) | 4.070 |
| C-N | CC(=O)COC([NH])=O + [CH2]N(C)C | 3.975 |
| C-H | CC(=O)[CH]OC(=O)NCN(C)C + hydrogen atom ([H]) | 3.922 |
| C-C | methyl radical ([CH3]) + CN(C)CNC(=O)OC[C]=O | 3.719 |
| C-O | [CH2]C(C)=O + CN(C)CNC([O])=O | 3.575 |
| C-C | acetyl radical (C[C]=O) + [CH2]OC(=O)NCN(C)C | 3.556 |
| C-N | C[N]CNC(=O)OCC(C)=O + methyl radical ([CH3]) | 3.500 |
| C-N | [CH2]NC(=O)OCC(C)=O + C[N]C | 3.345 |

c1cc2nocc2cn1:

| bond | radicals formed | bond dissociation enthalpy (eV) |
| --- | --- | --- |
| C-H | [c]1onc2ccncc12 + hydrogen atom ([H]) | 5.149 |
| C-H | [c]1cncc2conc12 + hydrogen atom ([H]) | 5.004 |
| C-H | [c]1cc2nocc2cn1 + hydrogen atom ([H]) | 4.763 |
| C-H | [c]1nccc2nocc12 + hydrogen atom ([H]) | 4.568 |

O=C(Oc1cccc(CCO)c1)C1CCSC1:

| bond | radicals formed | bond dissociation enthalpy (eV) |
| --- | --- | --- |
| C-H | O=C(Oc1[c]ccc(CCO)c1)C1CCSC1 + hydrogen atom ([H]) | 4.987 |
| C-H | O=C(Oc1cc[c]c(CCO)c1)C1CCSC1 + hydrogen atom ([H]) | 4.910 |
| C-H | O=C(Oc1c[c]cc(CCO)c1)C1CCSC1 + hydrogen atom ([H]) | 4.895 |
| C-H | O=C(Oc1[c]c(CCO)ccc1)C1CCSC1 + hydrogen atom ([H]) | 4.885 |
| O-H | [O]CCc1cccc(OC(=O)C2CCSC2)c1 + hydrogen atom ([H]) | 4.581 |
| C-C | O=C(Oc1c[c]ccc1)C1CCSC1 + [CH2]CO | 4.527 |
| C-O | [O]C(=O)C1CCSC1 + OCCc1c[c]ccc1 | 4.382 |
| C-H | O=C(Oc1cccc(CCO)c1)C1[CH]CSC1 + hydrogen atom ([H]) | 4.284 |
| C-H | O=C(Oc1cccc(C[CH]O)c1)C1CCSC1 + hydrogen atom ([H]) | 4.214 |
| C-O | [CH2]Cc1cccc(OC(=O)C2CCSC2)c1 + hydroxyl radical ([OH]) | 4.138 |
| C-H | O=C(Oc1cccc(CCO)c1)C1C[CH]SC1 + hydrogen atom ([H]) | 3.965 |
| C-H | O=C(Oc1cccc(CCO)c1)C1[CH]SCC1 + hydrogen atom ([H]) | 3.942 |
| C-C | O=[C]Oc1cccc(CCO)c1 + [CH]1CCSC1 | 3.935 |
| C-H | O=C(Oc1cccc([CH]CO)c1)C1CCSC1 + hydrogen atom ([H]) | 3.902 |
| C-H | O=C(Oc1cccc(CCO)c1)[C]1CCSC1 + hydrogen atom ([H]) | 3.898 |
| C-O | O=[C]C1CCSC1 + [O]c1cccc(CCO)c1 | 3.359 |
| C-C | [CH2]c1cccc(OC(=O)C2CCSC2)c1 + [CH2]O | 3.283 |

NC(=O)C1CCCC(C(=O)O)N1:

| bond | radicals formed | bond dissociation enthalpy (eV) |
| --- | --- | --- |
| N-H | [NH]C(=O)C1CCCC(C(=O)O)N1 + hydrogen atom ([H]) | 5.014 |
| O-H | NC(=O)C1CCCC(C([O])=O)N1 + hydrogen atom ([H]) | 4.799 |
| C-O | NC(=O)C1CCCC([C]=O)N1 + hydroxyl radical ([OH]) | 4.725 |
| C-H | NC(=O)C1[CH]CCC(C(=O)O)N1 + hydrogen atom ([H]) | 4.366 |
| C-H | NC(=O)C1CC[CH]C(C(=O)O)N1 + hydrogen atom ([H]) | 4.358 |
| C-N | amino radical ([NH2]) + O=[C]C1CCCC(C(=O)O)N1 | 4.338 |
| C-H | NC(=O)C1C[CH]CC(C(=O)O)N1 + hydrogen atom ([H]) | 4.310 |
| N-H | NC(=O)C1CCCC(C(=O)O)[N]1 + hydrogen atom ([H]) | 4.132 |
| C-C | NC(=O)C1CCC[CH]N1 + O=[C]O | 3.722 |
| C-C | N[C]=O + O=C(O)C1CCC[CH]N1 | 3.555 |

CC(=O)c1cnc(F)nc1:

| bond | radicals formed | bond dissociation enthalpy (eV) |
| --- | --- | --- |
| C-F | CC(=O)c1cn[c]nc1 + fluorine atom ([F]) | 5.626 |
| C-H | CC(=O)c1[c]nc(F)nc1 + hydrogen atom ([H]) | 4.643 |
| C-C | acetyl radical (C[C]=O) + Fc1nc[c]cn1 | 4.320 |
| C-H | [CH2]C(=O)c1cnc(F)nc1 + hydrogen atom ([H]) | 4.192 |
| C-C | methyl radical ([CH3]) + O=[C]c1cnc(F)nc1 | 3.738 |

OC1COC2CNCCC2C1:

| bond | radicals formed | bond dissociation enthalpy (eV) |
| --- | --- | --- |
| O-H | [O]C1COC2CNCCC2C1 + hydrogen atom ([H]) | 4.636 |
| C-H | OC1COC2CNC[CH]C2C1 + hydrogen atom ([H]) | 4.399 |
| C-H | OC1[CH]C2CCNCC2OC1 + hydrogen atom ([H]) | 4.376 |
| C-H | OC1COC2CNCC[C]2C1 + hydrogen atom ([H]) | 4.235 |
| C-H | OC1[CH]OC2CNCCC2C1 + hydrogen atom ([H]) | 4.210 |
| C-H | OC1CO[C]2CNCCC2C1 + hydrogen atom ([H]) | 4.209 |
| C-O | hydroxyl radical ([OH]) + [CH]1COC2CNCCC2C1 | 4.207 |
| C-H | O[C]1COC2CNCCC2C1 + hydrogen atom ([H]) | 4.199 |
| N-H | OC1COC2C[N]CCC2C1 + hydrogen atom ([H]) | 4.163 |
| C-H | OC1COC2[CH]NCCC2C1 + hydrogen atom ([H]) | 4.029 |
| C-H | OC1COC2CN[CH]CC2C1 + hydrogen atom ([H]) | 3.994 |